# Calculated bonds broken and formed (isolated molecules, 298.15 K, bond dissociation enthalpies in kJ/mol, from a machine-learned potential, ±2 kJ/mol)

CC(=O)NC(O)C(=O)OCC1CC1 + water (O) -> O=C(OCC1CC1)C(O)O + acetamide (CC(N)=O): ΔH 25.6 kJ/mol
  broken: C-N in CC(=O)NC(O)C(=O)OCC1CC1 350.5, O-H in water (O) 496.4
  formed: C-O in O=C(OCC1CC1)C(O)O 354.4, N-H in acetamide (CC(N)=O) 466.9

CC(=O)NC(O)C(=O)OCO + methane (C) -> COC(=O)C(O)NC(C)=O + methanol (CO): ΔH 54.8 kJ/mol
  broken: O-C in CC(=O)NC(O)C(=O)OCO 394.1, C-H in methane (C) 438.0
  formed: O-C in COC(=O)C(O)NC(C)=O 375.7, C-H in methanol (CO) 401.6